Geometry of Cc1cc(C(=O)O)c(C(N)=O)cc1NCC(C)C, C13H18N2O3, computed (gas phase, Å, at the energy minimum):

36
C13H18N2O3
C -0.413 -1.688 -2.827
C -0.863 -0.765 -1.735
C -1.983 0.025 -1.882
C -2.434 0.928 -0.903
C -3.633 1.712 -1.263
O -3.966 2.805 -0.851
O -4.392 1.098 -2.195
C -1.719 0.994 0.314
C -2.000 1.800 1.575
N -2.586 3.005 1.456
O -1.617 1.368 2.653
C -0.610 0.171 0.477
C -0.151 -0.695 -0.520
N 0.962 -1.468 -0.337
C 1.661 -1.578 0.927
C 2.657 -0.448 1.186
C 3.780 -0.466 0.160
C 3.198 -0.569 2.604
H -0.405 -2.729 -2.492
H 0.597 -1.442 -3.164
H -1.078 -1.623 -3.684
H -2.539 -0.046 -2.804
H -5.111 1.714 -2.382
H -2.804 3.469 2.319
H -3.069 3.256 0.605
H -0.118 0.217 1.435
H 1.150 -2.162 -1.034
H 0.936 -1.629 1.744
H 2.200 -2.527 0.921
H 2.120 0.500 1.097
H 4.466 0.364 0.321
H 4.352 -1.393 0.237
H 3.389 -0.389 -0.854
H 3.717 -1.521 2.736
H 3.908 0.228 2.818
H 2.397 -0.515 3.341

Rotational constants (GHz): 0.625, 0.257, 0.194